## Bond strengths, computed (isolated molecules, 298.15 K, machine-learned potential, ±2 kJ/mol)

### NCc1cscc1CN

bond	radicals formed	bond dissociation enthalpy (kJ/mol)
C-N	amino radical, [NH2] + [CH2]c1cscc1CN	313.3
C-H	N[CH]c1cscc1CN + hydrogen atom, [H]	340.1
C-C	[CH2]N + NCc1[c]csc1	416.2
N-H	[NH]Cc1cscc1CN + hydrogen atom, [H]	421.7
C-H	NCc1[c]scc1CN + hydrogen atom, [H]	490.9

### NCc1cscc1CO

bond	radicals formed	bond dissociation enthalpy (kJ/mol)
C-N	amino radical, [NH2] + [CH2]c1cscc1CO	324.0
C-H	NCc1cscc1[CH]O + hydrogen atom, [H]	347.0
C-O	[CH2]c1cscc1CN + hydroxyl radical, [OH]	358.4
C-H	N[CH]c1cscc1CO + hydrogen atom, [H]	373.0
N-H	[NH]Cc1cscc1CO + hydrogen atom, [H]	429.0
C-C	[CH2]N + OCc1[c]csc1	430.1
C-C	NCc1[c]csc1 + [CH2]O	443.4
O-H	NCc1cscc1C[O] + hydrogen atom, [H]	456.8
C-H	NCc1[c]scc1CO + hydrogen atom, [H]	491.7
C-H	NCc1cs[c]c1CO + hydrogen atom, [H]	492.8